Molecules relaxed and distorted, calculated positions (Å). Atoms in the order of the SMILES, hydrogens last

C=CN[C@@H](C(=O)O)[S@](C)=O

166.3 kJ/mol higher:
atom x y z
C1 -0.810 -1.336 -2.389
C2 0.442 -1.176 -1.951
N3 0.827 -0.609 -0.740
C4 -0.109 -0.487 0.316
C5 0.595 -0.594 1.669
O6 1.747 -0.933 1.739
O7 -0.139 -0.301 2.730
S8 -1.054 1.099 0.202
C9 0.422 1.907 0.585
O10 -1.944 1.074 1.412
H11 -0.976 -1.772 -3.359
H12 -1.677 -1.027 -1.824
H13 1.281 -1.469 -2.567
H14 1.741 -0.865 -0.393
H15 -0.908 -1.238 0.275
H16 -0.981 0.138 2.445
H17 -0.092 3.219 0.488
H18 1.077 2.048 -0.185
H19 0.675 2.022 1.569

Relaxed:
atom x y z
C1 -0.810 -1.336 -2.389
C2 0.442 -1.176 -1.951
N3 0.827 -0.609 -0.740
C4 -0.109 -0.487 0.316
C5 0.595 -0.594 1.669
O6 1.747 -0.933 1.739
O7 -0.139 -0.301 2.730
S8 -1.054 1.099 0.202
C9 0.303 2.210 0.563
O10 -1.944 1.074 1.412
H11 -0.976 -1.772 -3.359
H12 -1.677 -1.027 -1.824
H13 1.281 -1.469 -2.567
H14 1.741 -0.865 -0.393
H15 -0.908 -1.238 0.275
H16 -0.981 0.138 2.445
H17 -0.092 3.219 0.488
H18 1.077 2.048 -0.185
H19 0.675 2.022 1.569

O=CC[C@@H](CCCO)Cc1ccccc1

Relaxed:
atom x y z
O1 2.008 1.534 2.786
C2 2.249 2.319 1.899
C3 1.767 2.198 0.483
C4 0.862 1.004 0.207
C5 -0.515 1.213 0.857
C6 -1.286 -0.048 1.252
C7 -0.558 -0.931 2.254
O8 -0.234 -0.254 3.455
C9 0.783 0.788 -1.311
C10 -0.011 -0.424 -1.714
C11 0.482 -1.704 -1.449
C12 -0.268 -2.832 -1.752
C13 -1.526 -2.699 -2.335
C14 -2.017 -1.432 -2.622
C15 -1.261 -0.303 -2.315
H16 2.886 3.197 2.107
H17 2.669 2.167 -0.138
H18 1.271 3.140 0.222
H19 1.338 0.126 0.652
H20 -1.130 1.812 0.178
H21 -0.391 1.813 1.761
H22 -2.231 0.263 1.700
H23 -1.528 -0.651 0.375
H24 0.338 -1.368 1.805
H25 -1.208 -1.759 2.534
H26 0.533 0.303 3.285
H27 0.347 1.678 -1.771
H28 1.800 0.693 -1.702
H29 1.457 -1.815 -0.991
H30 0.126 -3.815 -1.535
H31 -2.112 -3.576 -2.568
H32 -2.989 -1.318 -3.081
H33 -1.653 0.682 -2.532

27.1 kJ/mol higher:
atom x y z
O1 2.008 1.534 2.786
C2 2.249 2.319 1.899
C3 1.767 2.198 0.483
C4 0.862 1.004 0.207
C5 -0.515 1.213 0.857
C6 -1.286 -0.048 1.252
C7 -0.558 -0.931 2.254
O8 -0.234 -0.254 3.455
C9 0.681 0.796 -1.272
C10 -0.011 -0.424 -1.714
C11 0.482 -1.704 -1.449
C12 -0.268 -2.832 -1.752
C13 -1.526 -2.699 -2.335
C14 -2.017 -1.432 -2.622
C15 -1.261 -0.303 -2.315
H16 2.886 3.197 2.107
H17 2.669 2.167 -0.138
H18 1.271 3.140 0.222
H19 1.338 0.126 0.652
H20 -1.130 1.812 0.178
H21 -0.391 1.813 1.761
H22 -2.231 0.263 1.700
H23 -1.528 -0.651 0.375
H24 0.338 -1.368 1.805
H25 -1.208 -1.759 2.534
H26 0.533 0.303 3.285
H27 0.347 1.678 -1.771
H28 1.800 0.693 -1.702
H29 1.457 -1.815 -0.991
H30 0.126 -3.815 -1.535
H31 -2.112 -3.576 -2.568
H32 -2.989 -1.318 -3.081
H33 -1.653 0.682 -2.532

C(=C/[C@@H]1C[C@@H]1Oc1ccccc1)/c1cccs1

104.0 kJ/mol higher:
atom x y z
C1 0.772 -1.268 -1.441
C2 1.632 -0.907 -0.474
C3 2.098 0.453 -0.162
C4 3.271 0.628 0.786
C5 1.910 0.992 1.243
O6 1.365 0.154 2.214
C7 0.000 0.056 2.245
C8 -0.844 0.662 1.319
C9 -2.221 0.481 1.436
C10 -2.755 -0.286 2.460
C11 -1.898 -0.882 3.384
C12 -0.526 -0.714 3.280
C13 -0.046 -0.518 -2.526
C14 -0.734 -0.970 -3.414
C15 -1.368 0.023 -4.204
C16 -1.069 1.287 -3.784
S17 -0.017 1.271 -2.434
H18 0.553 -2.324 -1.533
H19 2.018 -1.696 0.159
H20 2.019 1.190 -0.947
H21 3.977 1.418 0.585
H22 3.682 -0.276 1.208
H23 1.642 2.036 1.354
H24 -0.445 1.249 0.507
H25 -2.872 0.946 0.708
H26 -3.824 -0.421 2.540
H27 -2.300 -1.479 4.189
H28 0.153 -1.167 3.988
H29 -0.842 -2.032 -3.573
H30 -2.015 -0.190 -5.040
H31 -1.406 2.224 -4.193

Relaxed:
atom x y z
C1 0.772 -1.268 -1.441
C2 1.632 -0.907 -0.474
C3 2.098 0.453 -0.162
C4 3.271 0.628 0.786
C5 1.910 0.992 1.243
O6 1.365 0.154 2.214
C7 0.000 0.056 2.245
C8 -0.844 0.662 1.319
C9 -2.221 0.481 1.436
C10 -2.755 -0.286 2.460
C11 -1.898 -0.882 3.384
C12 -0.526 -0.714 3.280
C13 0.048 -0.457 -2.405
C14 -0.734 -0.970 -3.414
C15 -1.368 0.023 -4.204
C16 -1.069 1.287 -3.784
S17 -0.017 1.271 -2.434
H18 0.553 -2.324 -1.533
H19 2.018 -1.696 0.159
H20 2.019 1.190 -0.947
H21 3.977 1.418 0.585
H22 3.682 -0.276 1.208
H23 1.642 2.036 1.354
H24 -0.445 1.249 0.507
H25 -2.872 0.946 0.708
H26 -3.824 -0.421 2.540
H27 -2.300 -1.479 4.189
H28 0.153 -1.167 3.988
H29 -0.842 -2.032 -3.573
H30 -2.015 -0.190 -5.040
H31 -1.406 2.224 -4.193

O=C(Cl)CC(=O)C(F)(F)F

Relaxed:
atom x y z
O1 -1.092 0.159 -2.783
C2 -0.316 0.519 -1.966
Cl3 1.272 1.169 -2.408
C4 -0.529 0.500 -0.476
C5 0.267 -0.616 0.167
O6 0.794 -1.513 -0.425
C7 0.348 -0.535 1.705
F8 -0.882 -0.417 2.217
F9 0.924 -1.597 2.223
F10 1.041 0.551 2.058
H11 -1.586 0.327 -0.275
H12 -0.240 1.454 -0.037

15.0 kJ/mol higher:
atom x y z
O1 -1.121 0.180 -2.780
C2 -0.325 0.510 -1.951
Cl3 1.283 1.174 -2.383
C4 -0.520 0.480 -0.496
C5 0.264 -0.635 0.125
O6 0.803 -1.566 -0.426
C7 0.357 -0.519 1.726
F8 -0.894 -0.419 2.180
F9 0.953 -1.605 2.256
F10 1.035 0.548 2.058
H11 -1.604 0.336 -0.275
H12 -0.219 1.442 -0.061

C=C[C@@H](C=O)S/C=C\COC

143.2 kJ/mol higher:
atom x y z
C1 1.069 -2.885 0.641
C2 1.426 -1.640 0.337
C3 1.788 -0.564 1.208
C4 3.075 0.076 0.865
O5 3.477 0.009 -0.309
S6 0.638 0.840 1.404
C7 0.517 1.351 -0.270
C8 -0.590 1.836 -0.834
C9 -1.957 1.948 -0.234
O10 -3.077 1.343 -1.053
C11 -2.929 -0.063 -1.079
H12 0.617 -3.647 0.002
H13 1.026 -3.165 1.882
H14 1.312 -1.342 -0.765
H15 1.881 -0.884 2.185
H16 3.575 0.742 1.623
H17 1.364 1.290 -0.905
H18 -0.597 2.057 -1.930
H19 -2.262 2.905 -0.098
H20 -1.975 1.352 0.672
H21 -3.834 -0.417 -1.756
H22 -3.016 -0.534 -0.141
H23 -1.986 -0.405 -1.523

Relaxed:
atom x y z
C1 1.023 -2.862 0.746
C2 1.371 -1.652 0.311
C3 1.816 -0.561 1.221
C4 3.100 0.118 0.809
O5 3.553 0.075 -0.309
S6 0.599 0.805 1.367
C7 0.497 1.302 -0.315
C8 -0.623 1.762 -0.879
C9 -1.967 1.859 -0.227
O10 -2.985 1.321 -1.047
C11 -2.913 -0.088 -1.117
H12 0.702 -3.631 0.059
H13 1.051 -3.113 1.798
H14 1.345 -1.417 -0.745
H15 1.913 -0.913 2.249
H16 3.573 0.724 1.599
H17 1.427 1.277 -0.871
H18 -0.571 2.105 -1.906
H19 -2.234 2.904 -0.068
H20 -1.955 1.357 0.748
H21 -3.734 -0.416 -1.749
H22 -3.021 -0.533 -0.123
H23 -1.968 -0.425 -1.549

F[C@@H](CC1CC1)OC(F)(F)F

23.8 kJ/mol higher:
atom x y z
F1 -2.557 0.473 -0.437
C2 -1.325 -0.018 -0.361
C3 -0.527 0.888 0.584
C4 0.914 0.468 0.668
C5 1.980 1.452 0.913
C6 1.836 0.825 -0.457
O7 -1.420 -1.294 0.228
C8 -1.526 -2.359 -0.610
F9 -2.585 -2.214 -1.427
F10 -0.414 -2.437 -1.437
F11 -1.656 -3.421 0.107
H12 -0.849 -0.052 -1.322
H13 -0.562 1.915 0.215
H14 -1.006 0.894 1.547
H15 1.076 -0.525 1.137
H16 2.835 1.196 1.530
H17 1.670 2.519 1.017
H18 2.599 0.096 -0.729
H19 1.426 1.380 -1.271

Relaxed:
atom x y z
F1 -2.591 0.489 -0.455
C2 -1.317 0.007 -0.332
C3 -0.519 0.891 0.586
C4 0.918 0.454 0.675
C5 1.983 1.483 0.911
C6 1.859 0.827 -0.437
O7 -1.386 -1.277 0.251
C8 -1.506 -2.310 -0.607
F9 -2.559 -2.193 -1.411
F10 -0.430 -2.432 -1.392
F11 -1.629 -3.415 0.101
H12 -0.889 -0.061 -1.331
H13 -0.578 1.907 0.193
H14 -1.002 0.884 1.565
H15 1.074 -0.514 1.129
H16 2.823 1.210 1.531
H17 1.669 2.512 0.997
H18 2.614 0.113 -0.726
H19 1.466 1.424 -1.247